**Bond dissociation enthalpy by substituent, computed (gas phase, 298.15 K, ±0.5 kcal/mol)**

substituent    molecule             product                      bond dissociation enthalpy (kcal/mol)
2-thienyl      C(=Cc1cccs1)=CC1CC1  [C](=C=Cc1cccs1)C1CC1 + [H]  79.6
dimethylamino  CN(C)C=C=CC1CC1      CN(C)C=C=[C]C1CC1 + [H]      83.6
amino          NC=C=CC1CC1          NC=C=[C]C1CC1 + [H]          83.7
methylthio     CSC=C=CC1CC1         CSC=C=[C]C1CC1 + [H]         84.0
carboxymethyl  O=C(O)CC=C=CC1CC1    O=C(O)CC=C=[C]C1CC1 + [H]    86.8
methyl         CC=C=CC1CC1          CC=C=[C]C1CC1 + [H]          87.1
methoxymethyl  COCC=C=CC1CC1        COCC=C=[C]C1CC1 + [H]        87.2
H              C=C=CC1CC1           C=C=[C]C1CC1 + [H]           87.4